**Calculated conformers (gas phase, atoms numbered as in the SMILES, hydrogens last, ±0.4 kJ/mol)**

C=Cc1ccnc(C=O)c1

| conformer | shape | relative energy (kJ/mol) |
| --- | --- | --- |
| 1 | C1-C2-C3-C4 -179°; N6-C7-C8-O9 179° | 0.00 |
| 2 | C1-C2-C3-C4 1°; N6-C7-C8-O9 -180° | 0.34 |
| 3 | C1-C2-C3-C4 -178°; N6-C7-C8-O9 0° | 18.44 |
| 4 | C1-C2-C3-C4 9°; N6-C7-C8-O9 -2° | 19.07 |

COC(=O)c1cccc(S(=O)(=O)NCS)c1

| conformer | shape | relative energy (kJ/mol) |
| --- | --- | --- |
| 1 | C1-O2-C3-O4 -1°; O2-C3-C5-C6 179°; C8-C9-S10-O11 153°; C9-S10-N13-C14 63°; S10-N13-C14-S15 176° | 0.00 |
| 2 | C1-O2-C3-O4 0°; O2-C3-C5-C6 1°; C8-C9-S10-O11 -21°; C9-S10-N13-C14 64°; S10-N13-C14-S15 173° | 0.85 |
| 3 | C1-O2-C3-O4 1°; O2-C3-C5-C6 179°; C8-C9-S10-O11 -168°; C9-S10-N13-C14 84°; S10-N13-C14-S15 180° | 3.52 |
| 4 | C1-O2-C3-O4 0°; O2-C3-C5-C6 2°; C8-C9-S10-O11 3°; C9-S10-N13-C14 -83°; S10-N13-C14-S15 179° | 5.00 |

NC(=O)c1cc(C(N)=O)on1

| conformer | shape | relative energy (kJ/mol) |
| --- | --- | --- |
| 1 | H12-N1-C2-O3 -1°; N1-C2-C4-C5 179°; C5-C6-C7-N8 -179°; C6-C7-N8-H15 -1° | 0.00 |
| 2 | H12-N1-C2-O3 0°; N1-C2-C4-C5 180°; C5-C6-C7-N8 2°; C6-C7-N8-H15 0° | 13.61 |
| 3 | H12-N1-C2-O3 164°; N1-C2-C4-C5 -25°; C5-C6-C7-N8 -177°; C6-C7-N8-H15 0° | 23.93 |

CS(=O)(=O)CC(=O)OCBr

| conformer | shape | relative energy (kJ/mol) |
| --- | --- | --- |
| 1 | C1-S2-C5-C6 -71°; S2-C5-C6-O7 70°; C5-C6-O8-C9 179°; C6-O8-C9-Br10 83° | 0.00 |
| 2 | C1-S2-C5-C6 68°; S2-C5-C6-O7 -75°; C5-C6-O8-C9 -176°; C6-O8-C9-Br10 82° | 2.79 |
| 3 | C1-S2-C5-C6 -71°; S2-C5-C6-O7 70°; C5-C6-O8-C9 177°; C6-O8-C9-Br10 163° | 9.10 |
| 4 | C1-S2-C5-C6 80°; S2-C5-C6-O7 113°; C5-C6-O8-C9 176°; C6-O8-C9-Br10 -177° | 11.43 |
| 5 | C1-S2-C5-C6 158°; S2-C5-C6-O7 -114°; C5-C6-O8-C9 -179°; C6-O8-C9-Br10 -85° | 12.79 |